Calculated reaction enthalpies from bond strengths (gas phase, 298.15 K, bond dissociation enthalpies in kJ/mol, machine-learned potential, ±2 kJ/mol):

OCCc1nnc[nH]1 + Cl -> ClCc1nnc[nH]1 + CO
Broken: C-C in OCCc1nnc[nH]1 334.5, Cl-H in Cl 431.1
Formed: C-Cl in ClCc1nnc[nH]1 303.7, C-H in CO 401.6
ΔH = 765.6 - 705.3 = 60.3 kJ/mol

Nc1ccc(F)cn1 + C -> Cc1ccc(N)nc1 + F
Broken: C-F in Nc1ccc(F)cn1 525.1, C-H in C 438.0
Formed: C-C in Cc1ccc(N)nc1 437.8, F-H in F 570.3
ΔH = 963.1 - 1008.1 = -45.0 kJ/mol

Clc1ncns1 + N -> Nc1nsc(Cl)n1 + [H][H]
Broken: C-H in Clc1ncns1 475.9, N-H in N 448.6
Formed: C-N in Nc1nsc(Cl)n1 468.8, H-H in [H][H] 435.4
ΔH = 924.5 - 904.2 = 20.3 kJ/mol